**Calculated bond strengths of OOc1ccccn1 (gas phase, 298.15 K, machine-learned potential, ±1.9 kJ/mol)**

bond  radicals formed     bond dissociation enthalpy (kJ/mol)
C-H   OOc1[c]cccn1 + [H]  483.5
C-H   OOc1cc[c]cn1 + [H]  482.4
C-H   OOc1c[c]ccn1 + [H]  472.1
C-H   OOc1ccc[c]n1 + [H]  459.8
O-H   [O]Oc1ccccn1 + [H]  382.7
C-O   [O]O + [c]1ccccn1   361.8
O-O   [OH] + [O]c1ccccn1  132.9